Reaction enthalpies from bond strengths, computed (gas phase, 298.15 K, bond dissociation enthalpies in kcal/mol, machine-learned potential, ±0.5 kcal/mol):

CC(=O)CNC(=O)CN + [H][H] → NCC(N)=O + CC(C)=O
Broken: N-C in CC(=O)CNC(=O)CN 92.5, H-H in [H][H] 104.1
Formed: N-H in NCC(N)=O 113.4, C-H in CC(C)=O 96.4
ΔH = 196.6 - 209.8 = -13.2 kcal/mol